Proton affinities, computed (gas phase, 298.15 K, from a machine-learned potential, ±1.9 kJ/mol):

O=Cc1nc(F)co1:

ion formed,atom,proton affinity (kJ/mol)
O=Cc1[nH+]c(F)co1,N,813.9
[OH+]=Cc1nc(F)co1,O,783.0

N#CCCC=S:

ion formed,atom,proton affinity (kJ/mol)
[NH+]#CCCC=S,N,810.5
N#CCCC=[SH+],S,795.1

CC#CCC=O:

ion formed,atom,proton affinity (kJ/mol)
CC#CCC=[OH+],O,807.5

COCOC[N+](=O)[O-]:

ion formed,atom,proton affinity (kJ/mol)
C[OH+]COC[N+](=O)[O-],O,812.5

Nc1nc(C(=O)O)cs1:

ion formed,atom,proton affinity (kJ/mol)
Nc1[nH+]c(C(=O)O)cs1,N,921.8
Nc1nc(C(O)=[OH+])cs1,O,866.4
[NH3+]c1nc(C(=O)O)cs1,N,809.4
Nc1nc(C(=O)[OH2+])cs1,O,781.4

[C-]#[N+]CCO:

ion formed,atom,proton affinity (kJ/mol)
[C-]#[N+]CC[OH2+],O,736.4

CN(O)c1nnns1:

ion formed,atom,proton affinity (kJ/mol)
CN(O)c1[nH+]nns1,N,874.1
CN(O)c1n[nH+]ns1,N,867.2
CN(O)c1nn[nH+]s1,N,855.2
C[NH+](O)c1nnns1,N,779.8

OOCC(F)(F)F:

ion formed,atom,proton affinity (kJ/mol)
[OH2+]OCC(F)(F)F,O,679.6
O[OH+]CC(F)(F)F,O,674.1

NC1CCN(S)CC1:

ion formed,atom,proton affinity (kJ/mol)
[NH3+]C1CCN(S)CC1,N,927.3
NC1CC[NH+](S)CC1,N,926.1
NC1CCN([SH2+])CC1,S,808.7

CC(N)c1nn[nH]n1:

ion formed,atom,proton affinity (kJ/mol)
CC([NH3+])c1nn[nH]n1,N,912.4
CC(N)c1n[nH]n[nH+]1,N,892.4
CC(N)c1nn[nH][nH+]1,N,834.5
CC(N)c1n[nH][nH+]n1,N,796.4

CC1CC(F)OC1=O:

ion formed,atom,proton affinity (kJ/mol)
CC1CC(F)OC1=[OH+],O,810.6